# Conformers (calculated, isolated molecules, atoms numbered as in the SMILES, hydrogens last, machine-learned potential, ±0.004 eV)

## Nc1cccc(CCCl)c1

conformer: shape | energy above the lowest (eV)
1: H11-N1-C2-C3 156°; C5-C6-C7-C8 90°; C6-C7-C8-Cl9 180° | 0.000
2: H11-N1-C2-C3 -26°; C5-C6-C7-C8 82°; C6-C7-C8-Cl9 68° | 0.021

## Nc1cccc(CCS)c1

1: H11-N1-C2-C3 -157°; C5-C6-C7-C8 -76°; C6-C7-C8-S9 -67°; C7-C8-S9-H20 60° | 0.000
2: H11-N1-C2-C3 -26°; C5-C6-C7-C8 105°; C6-C7-C8-S9 -66°; C7-C8-S9-H20 58° | 0.007
3: H11-N1-C2-C3 -156°; C5-C6-C7-C8 -91°; C6-C7-C8-S9 -179°; C7-C8-S9-H20 -63° | 0.030
4: H11-N1-C2-C3 156°; C5-C6-C7-C8 88°; C6-C7-C8-S9 -178°; C7-C8-S9-H20 -63° | 0.032
5: H11-N1-C2-C3 -27°; C5-C6-C7-C8 89°; C6-C7-C8-S9 180°; C7-C8-S9-H20 -180° | 0.059

## O=C(O)CCc1cccc(F)c1

1: O1-C2-O3-H13 -1°; O1-C2-C4-C5 -24°; C2-C4-C5-C6 -72°; C4-C5-C6-C7 96° | 0.000
2: O1-C2-O3-H13 0°; O1-C2-C4-C5 1°; C2-C4-C5-C6 -180°; C4-C5-C6-C7 89° | 0.015
3: O1-C2-O3-H13 0°; O1-C2-C4-C5 132°; C2-C4-C5-C6 -61°; C4-C5-C6-C7 -78° | 0.043
4: O1-C2-O3-H13 0°; O1-C2-C4-C5 75°; C2-C4-C5-C6 -178°; C4-C5-C6-C7 91° | 0.054
5: O1-C2-O3-H13 0°; O1-C2-C4-C5 -1°; C2-C4-C5-C6 175°; C4-C5-C6-C7 -163° | 0.059

## O=C(O)c1cccc(CCBr)c1

1: O1-C2-O3-H13 0°; O1-C2-C4-C5 -179°; C7-C8-C9-C10 90°; C8-C9-C10-Br11 -180° | 0.000
2: O1-C2-O3-H13 0°; O1-C2-C4-C5 1°; C7-C8-C9-C10 89°; C8-C9-C10-Br11 -180° | 0.002
3: O1-C2-O3-H13 0°; O1-C2-C4-C5 2°; C7-C8-C9-C10 101°; C8-C9-C10-Br11 -67° | 0.012
4: O1-C2-O3-H13 0°; O1-C2-C4-C5 180°; C7-C8-C9-C10 76°; C8-C9-C10-Br11 66° | 0.021
5: O1-C2-O3-H13 -171°; O1-C2-C4-C5 24°; C7-C8-C9-C10 84°; C8-C9-C10-Br11 66° | 0.251

## O=C(O)c1cccc(CCC2CC2)c1

1: O1-C2-O3-H15 0°; O1-C2-C4-C5 -178°; C7-C8-C9-C10 78°; C8-C9-C10-C11 63°; C9-C10-C11-C12 151° | 0.000
2: O1-C2-O3-H15 0°; O1-C2-C4-C5 -179°; C7-C8-C9-C10 101°; C8-C9-C10-C11 -62°; C9-C10-C11-C12 -81° | 0.001
3: O1-C2-O3-H15 0°; O1-C2-C4-C5 -179°; C7-C8-C9-C10 88°; C8-C9-C10-C11 180°; C9-C10-C11-C12 -153° | 0.008
4: O1-C2-O3-H15 0°; O1-C2-C4-C5 179°; C7-C8-C9-C10 -90°; C8-C9-C10-C11 180°; C9-C10-C11-C12 -153° | 0.009
5: O1-C2-O3-H15 0°; O1-C2-C4-C5 0°; C7-C8-C9-C10 91°; C8-C9-C10-C11 179°; C9-C10-C11-C12 154° | 0.012

## O=C(O)c1cccc(CCCc2ccccc2)c1

1: O1-C2-O3-H19 0°; O1-C2-C4-C5 -176°; C7-C8-C9-C10 68°; C8-C9-C10-C11 61°; C9-C10-C11-C12 59° | 0.000
2: O1-C2-O3-H19 -1°; O1-C2-C4-C5 -2°; C7-C8-C9-C10 -66°; C8-C9-C10-C11 -59°; C9-C10-C11-C12 -59° | 0.006
3: O1-C2-O3-H19 0°; O1-C2-C4-C5 -178°; C7-C8-C9-C10 117°; C8-C9-C10-C11 -61°; C9-C10-C11-C12 -60° | 0.010
4: O1-C2-O3-H19 0°; O1-C2-C4-C5 0°; C7-C8-C9-C10 -120°; C8-C9-C10-C11 58°; C9-C10-C11-C12 58° | 0.015
5: O1-C2-O3-H19 0°; O1-C2-C4-C5 -180°; C7-C8-C9-C10 -90°; C8-C9-C10-C11 -179°; C9-C10-C11-C12 -62° | 0.030